**Computed bond strengths (isolated molecules, 298.15 K, some bonds left out, ±2 kJ/mol)**

CP(C)c1cccc([Si](C)(C)C)c1

{"bond": "C-H", "radicals_formed": "CP(C)c1c[c]cc([Si](C)(C)C)c1 + [H]", "bond_dissociation_enthalpy_kj_per_mol": 467.3}
{"bond": "C-H", "radicals_formed": "CP(C)c1[c]ccc([Si](C)(C)C)c1 + [H]", "bond_dissociation_enthalpy_kj_per_mol": 464.9}
{"bond": "C-H", "radicals_formed": "CP(C)c1cc[c]c([Si](C)(C)C)c1 + [H]", "bond_dissociation_enthalpy_kj_per_mol": 463.1}
{"bond": "C-H", "radicals_formed": "CP(C)c1[c]c([Si](C)(C)C)ccc1 + [H]", "bond_dissociation_enthalpy_kj_per_mol": 457.3}
{"bond": "C-Si", "radicals_formed": "CP(C)c1c[c]ccc1 + C[Si](C)C", "bond_dissociation_enthalpy_kj_per_mol": 430.0}
{"bond": "C-H", "radicals_formed": "[CH2][Si](C)(C)c1cccc(P(C)C)c1 + [H]", "bond_dissociation_enthalpy_kj_per_mol": 424.2}
{"bond": "C-H", "radicals_formed": "[CH2]P(C)c1cccc([Si](C)(C)C)c1 + [H]", "bond_dissociation_enthalpy_kj_per_mol": 405.7}
{"bond": "C-Si", "radicals_formed": "C[Si](C)c1cccc(P(C)C)c1 + [CH3]", "bond_dissociation_enthalpy_kj_per_mol": 391.7}
{"bond": "C-P", "radicals_formed": "C[P]C + C[Si](C)(C)c1c[c]ccc1", "bond_dissociation_enthalpy_kj_per_mol": 355.0}
{"bond": "C-P", "radicals_formed": "[CH3] + C[P]c1cccc([Si](C)(C)C)c1", "bond_dissociation_enthalpy_kj_per_mol": 293.3}

C[Si](C)(C)C1CCC1

{"bond": "C-H", "radicals_formed": "[CH2][Si](C)(C)C1CCC1 + [H]", "bond_dissociation_enthalpy_kj_per_mol": 423.6}
{"bond": "C-H", "radicals_formed": "C[Si](C)(C)C1C[CH]C1 + [H]", "bond_dissociation_enthalpy_kj_per_mol": 415.2}
{"bond": "C-H", "radicals_formed": "C[Si](C)(C)C1[CH]CC1 + [H]", "bond_dissociation_enthalpy_kj_per_mol": 408.6}
{"bond": "C-H", "radicals_formed": "C[Si](C)(C)[C]1CCC1 + [H]", "bond_dissociation_enthalpy_kj_per_mol": 398.4}
{"bond": "C-Si", "radicals_formed": "[CH3] + C[Si](C)C1CCC1", "bond_dissociation_enthalpy_kj_per_mol": 387.4}
{"bond": "C-Si", "radicals_formed": "C[Si](C)C + [CH]1CCC1", "bond_dissociation_enthalpy_kj_per_mol": 372.2}

Cc1scc(C(=O)NC2CCCC3CCSC3C2)c1C=O

{"bond": "C-H", "radicals_formed": "Cc1s[c]c(C(=O)NC2CCCC3CCSC3C2)c1C=O + [H]", "bond_dissociation_enthalpy_kj_per_mol": 501.7}
{"bond": "N-H", "radicals_formed": "Cc1scc(C(=O)[N]C2CCCC3CCSC3C2)c1C=O + [H]", "bond_dissociation_enthalpy_kj_per_mol": 450.1}
{"bond": "C-C", "radicals_formed": "[CH3] + O=Cc1[c]scc1C(=O)NC1CCCC2CCSC2C1", "bond_dissociation_enthalpy_kj_per_mol": 450.1}
{"bond": "C-C", "radicals_formed": "Cc1sc[c]c1C=O + O=[C]NC1CCCC2CCSC2C1", "bond_dissociation_enthalpy_kj_per_mol": 446.3}
{"bond": "C-C", "radicals_formed": "Cc1[c]c(C(=O)NC2CCCC3CCSC3C2)cs1 + [CH]=O", "bond_dissociation_enthalpy_kj_per_mol": 425.1}
{"bond": "C-H", "radicals_formed": "Cc1scc(C(=O)NC2[CH]CCC3CCSC3C2)c1C=O + [H]", "bond_dissociation_enthalpy_kj_per_mol": 414.0}
{"bond": "C-N", "radicals_formed": "Cc1scc([C]=O)c1C=O + [NH]C1CCCC2CCSC2C1", "bond_dissociation_enthalpy_kj_per_mol": 413.5}
{"bond": "C-H", "radicals_formed": "Cc1scc(C(=O)NC2[CH]C3SCCC3CCC2)c1C=O + [H]", "bond_dissociation_enthalpy_kj_per_mol": 412.5}
{"bond": "C-H", "radicals_formed": "Cc1scc(C(=O)NC2CCCC3[CH]CSC3C2)c1C=O + [H]", "bond_dissociation_enthalpy_kj_per_mol": 410.8}
{"bond": "C-H", "radicals_formed": "Cc1scc(C(=O)NC2C[CH]CC3CCSC3C2)c1C=O + [H]", "bond_dissociation_enthalpy_kj_per_mol": 407.2}
{"bond": "C-H", "radicals_formed": "Cc1scc(C(=O)NC2CCC[C]3CCSC3C2)c1C=O + [H]", "bond_dissociation_enthalpy_kj_per_mol": 403.3}
{"bond": "C-H", "radicals_formed": "Cc1scc(C(=O)NC2CC[CH]C3CCSC3C2)c1C=O + [H]", "bond_dissociation_enthalpy_kj_per_mol": 401.4}
{"bond": "C-N", "radicals_formed": "Cc1scc(C([NH])=O)c1C=O + [CH]1CCCC2CCSC2C1", "bond_dissociation_enthalpy_kj_per_mol": 395.4}
{"bond": "C-H", "radicals_formed": "Cc1scc(C(=O)NC2CCCC3C[CH]SC3C2)c1C=O + [H]", "bond_dissociation_enthalpy_kj_per_mol": 383.4}
{"bond": "C-H", "radicals_formed": "Cc1scc(C(=O)N[C]2CCCC3CCSC3C2)c1C=O + [H]", "bond_dissociation_enthalpy_kj_per_mol": 376.9}
{"bond": "C-H", "radicals_formed": "Cc1scc(C(=O)NC2CCCC3CCS[C]3C2)c1C=O + [H]", "bond_dissociation_enthalpy_kj_per_mol": 373.4}
{"bond": "C-H", "radicals_formed": "[CH2]c1scc(C(=O)NC2CCCC3CCSC3C2)c1C=O + [H]", "bond_dissociation_enthalpy_kj_per_mol": 361.5}

CSc1cccc2cc(NC(C)=O)[nH]c12

{"bond": "C-H", "radicals_formed": "CSc1cccc2[c]c(NC(C)=O)[nH]c12 + [H]", "bond_dissociation_enthalpy_kj_per_mol": 503.3}
{"bond": "C-N", "radicals_formed": "CSc1cccc2c[c][nH]c12 + CC([NH])=O", "bond_dissociation_enthalpy_kj_per_mol": 497.7}
{"bond": "C-H", "radicals_formed": "CSc1[c]ccc2cc(NC(C)=O)[nH]c12 + [H]", "bond_dissociation_enthalpy_kj_per_mol": 476.5}
{"bond": "C-H", "radicals_formed": "CSc1cc[c]c2cc(NC(C)=O)[nH]c12 + [H]", "bond_dissociation_enthalpy_kj_per_mol": 473.2}
{"bond": "C-H", "radicals_formed": "CSc1c[c]cc2cc(NC(C)=O)[nH]c12 + [H]", "bond_dissociation_enthalpy_kj_per_mol": 472.0}
{"bond": "C-H", "radicals_formed": "[CH2]C(=O)Nc1cc2cccc(SC)c2[nH]1 + [H]", "bond_dissociation_enthalpy_kj_per_mol": 408.1}
{"bond": "C-H", "radicals_formed": "[CH2]Sc1cccc2cc(NC(C)=O)[nH]c12 + [H]", "bond_dissociation_enthalpy_kj_per_mol": 393.0}
{"bond": "C-C", "radicals_formed": "CSc1cccc2cc(N[C]=O)[nH]c12 + [CH3]", "bond_dissociation_enthalpy_kj_per_mol": 378.6}
{"bond": "N-H", "radicals_formed": "CSc1cccc2c1[N]C(NC(C)=O)=C2 + [H]", "bond_dissociation_enthalpy_kj_per_mol": 371.7}
{"bond": "C-S", "radicals_formed": "C[S] + CC(=O)Nc1cc2ccc[c]c2[nH]1", "bond_dissociation_enthalpy_kj_per_mol": 370.1}
{"bond": "N-H", "radicals_formed": "CSc1cccc2cc([N]C(C)=O)[nH]c12 + [H]", "bond_dissociation_enthalpy_kj_per_mol": 353.6}
{"bond": "C-N", "radicals_formed": "CSc1cccc2cc([NH])[nH]c12 + C[C]=O", "bond_dissociation_enthalpy_kj_per_mol": 316.3}
{"bond": "C-S", "radicals_formed": "[CH3] + CC(=O)Nc1cc2cccc([S])c2[nH]1", "bond_dissociation_enthalpy_kj_per_mol": 266.1}

CSc1cccc(NCC#N)c1

{"bond": "C-H", "radicals_formed": "CSc1[c]ccc(NCC#N)c1 + [H]", "bond_dissociation_enthalpy_kj_per_mol": 474.0}
{"bond": "C-H", "radicals_formed": "CSc1cc[c]c(NCC#N)c1 + [H]", "bond_dissociation_enthalpy_kj_per_mol": 473.5}
{"bond": "C-H", "radicals_formed": "CSc1[c]c(NCC#N)ccc1 + [H]", "bond_dissociation_enthalpy_kj_per_mol": 472.8}
{"bond": "C-H", "radicals_formed": "CSc1c[c]cc(NCC#N)c1 + [H]", "bond_dissociation_enthalpy_kj_per_mol": 470.7}
{"bond": "C-C", "radicals_formed": "[CH2]Nc1cccc(SC)c1 + [C]#N", "bond_dissociation_enthalpy_kj_per_mol": 454.2}
{"bond": "C-N", "radicals_formed": "CSc1c[c]ccc1 + N#CC[NH]", "bond_dissociation_enthalpy_kj_per_mol": 423.7}
{"bond": "C-H", "radicals_formed": "[CH2]Sc1cccc(NCC#N)c1 + [H]", "bond_dissociation_enthalpy_kj_per_mol": 393.1}
{"bond": "N-H", "radicals_formed": "CSc1cccc([N]CC#N)c1 + [H]", "bond_dissociation_enthalpy_kj_per_mol": 374.7}
{"bond": "C-S", "radicals_formed": "C[S] + N#CCNc1c[c]ccc1", "bond_dissociation_enthalpy_kj_per_mol": 362.0}
{"bond": "C-H", "radicals_formed": "CSc1cccc(N[CH]C#N)c1 + [H]", "bond_dissociation_enthalpy_kj_per_mol": 341.9}
{"bond": "C-S", "radicals_formed": "[CH3] + N#CCNc1cccc([S])c1", "bond_dissociation_enthalpy_kj_per_mol": 282.9}
{"bond": "C-N", "radicals_formed": "CSc1cccc([NH])c1 + [CH2]C#N", "bond_dissociation_enthalpy_kj_per_mol": 263.6}

CC(=O)CCC(C)C(F)(F)F

{"bond": "C-F", "radicals_formed": "CC(=O)CCC(C)[C](F)F + [F]", "bond_dissociation_enthalpy_kj_per_mol": 532.9}
{"bond": "C-H", "radicals_formed": "[CH2]C(CCC(C)=O)C(F)(F)F + [H]", "bond_dissociation_enthalpy_kj_per_mol": 430.2}
{"bond": "C-C", "radicals_formed": "C[CH]CCC(C)=O + F[C](F)F", "bond_dissociation_enthalpy_kj_per_mol": 420.3}
{"bond": "C-H", "radicals_formed": "CC(=O)C[CH]C(C)C(F)(F)F + [H]", "bond_dissociation_enthalpy_kj_per_mol": 418.7}
{"bond": "C-H", "radicals_formed": "C[C](CCC(C)=O)C(F)(F)F + [H]", "bond_dissociation_enthalpy_kj_per_mol": 411.2}
{"bond": "C-H", "radicals_formed": "[CH2]C(=O)CCC(C)C(F)(F)F + [H]", "bond_dissociation_enthalpy_kj_per_mol": 404.3}
{"bond": "C-H", "radicals_formed": "CC(=O)[CH]CC(C)C(F)(F)F + [H]", "bond_dissociation_enthalpy_kj_per_mol": 385.7}
{"bond": "C-C", "radicals_formed": "CC(=O)CC[CH]C(F)(F)F + [CH3]", "bond_dissociation_enthalpy_kj_per_mol": 379.8}
{"bond": "C-C", "radicals_formed": "[CH2]CC(C)=O + C[CH]C(F)(F)F", "bond_dissociation_enthalpy_kj_per_mol": 377.6}
{"bond": "C-C", "radicals_formed": "[CH3] + CC(CC[C]=O)C(F)(F)F", "bond_dissociation_enthalpy_kj_per_mol": 357.9}
{"bond": "C-C", "radicals_formed": "[CH2]C(C)=O + [CH2]C(C)C(F)(F)F", "bond_dissociation_enthalpy_kj_per_mol": 355.3}
{"bond": "C-C", "radicals_formed": "C[C]=O + [CH2]CC(C)C(F)(F)F", "bond_dissociation_enthalpy_kj_per_mol": 350.7}

CCC(NC(=O)c1ccccc1)C(C)=O

{"bond": "C-H", "radicals_formed": "CCC(NC(=O)c1[c]cccc1)C(C)=O + [H]", "bond_dissociation_enthalpy_kj_per_mol": 474.1}
{"bond": "C-H", "radicals_formed": "CCC(NC(=O)c1cc[c]cc1)C(C)=O + [H]", "bond_dissociation_enthalpy_kj_per_mol": 472.0}
{"bond": "C-H", "radicals_formed": "CCC(NC(=O)c1c[c]ccc1)C(C)=O + [H]", "bond_dissociation_enthalpy_kj_per_mol": 471.7}
{"bond": "N-H", "radicals_formed": "CCC([N]C(=O)c1ccccc1)C(C)=O + [H]", "bond_dissociation_enthalpy_kj_per_mol": 452.1}
{"bond": "C-C", "radicals_formed": "CCC(N[C]=O)C(C)=O + [c]1ccccc1", "bond_dissociation_enthalpy_kj_per_mol": 426.8}
{"bond": "C-H", "radicals_formed": "[CH2]CC(NC(=O)c1ccccc1)C(C)=O + [H]", "bond_dissociation_enthalpy_kj_per_mol": 423.5}
{"bond": "C-H", "radicals_formed": "C[CH]C(NC(=O)c1ccccc1)C(C)=O + [H]", "bond_dissociation_enthalpy_kj_per_mol": 416.7}
{"bond": "C-N", "radicals_formed": "CCC([NH])C(C)=O + O=[C]c1ccccc1", "bond_dissociation_enthalpy_kj_per_mol": 413.2}
{"bond": "C-H", "radicals_formed": "[CH2]C(=O)C(CC)NC(=O)c1ccccc1 + [H]", "bond_dissociation_enthalpy_kj_per_mol": 403.1}
{"bond": "C-C", "radicals_formed": "[CH3] + [CH2]C(NC(=O)c1ccccc1)C(C)=O", "bond_dissociation_enthalpy_kj_per_mol": 382.0}
{"bond": "C-N", "radicals_formed": "CC[CH]C(C)=O + [NH]C(=O)c1ccccc1", "bond_dissociation_enthalpy_kj_per_mol": 372.9}
{"bond": "C-C", "radicals_formed": "CCC([C]=O)NC(=O)c1ccccc1 + [CH3]", "bond_dissociation_enthalpy_kj_per_mol": 365.5}
{"bond": "C-H", "radicals_formed": "CC[C](NC(=O)c1ccccc1)C(C)=O + [H]", "bond_dissociation_enthalpy_kj_per_mol": 342.0}
{"bond": "C-C", "radicals_formed": "CC[CH]NC(=O)c1ccccc1 + C[C]=O", "bond_dissociation_enthalpy_kj_per_mol": 330.4}
{"bond": "C-C", "radicals_formed": "[CH2]C + CC(=O)[CH]NC(=O)c1ccccc1", "bond_dissociation_enthalpy_kj_per_mol": 298.5}

N=C(O)CCN

{"bond": "C-O", "radicals_formed": "N=[C]CCN + [OH]", "bond_dissociation_enthalpy_kj_per_mol": 455.2}
{"bond": "O-H", "radicals_formed": "N=C([O])CCN + [H]", "bond_dissociation_enthalpy_kj_per_mol": 430.3}
{"bond": "N-H", "radicals_formed": "[NH]CCC(=N)O + [H]", "bond_dissociation_enthalpy_kj_per_mol": 423.5}
{"bond": "N-H", "radicals_formed": "[N]=C(O)CCN + [H]", "bond_dissociation_enthalpy_kj_per_mol": 415.7}
{"bond": "C-C", "radicals_formed": "N=[C]O + [CH2]CN", "bond_dissociation_enthalpy_kj_per_mol": 409.9}
{"bond": "C-H", "radicals_formed": "N=C(O)C[CH]N + [H]", "bond_dissociation_enthalpy_kj_per_mol": 390.5}
{"bond": "C-H", "radicals_formed": "N=C(O)[CH]CN + [H]", "bond_dissociation_enthalpy_kj_per_mol": 389.6}
{"bond": "C-N", "radicals_formed": "[CH2]CC(=N)O + [NH2]", "bond_dissociation_enthalpy_kj_per_mol": 367.5}
{"bond": "C-C", "radicals_formed": "[CH2]C(=N)O + [CH2]N", "bond_dissociation_enthalpy_kj_per_mol": 327.5}